**Electron affinities of radicals (calculated, isolated molecules, 298.15 K, machine-learned potential, ±1.8 kJ/mol)**

radical         anion            electron affinity (kJ/mol)
CP(C)C=N[NH]    CP(C)C=N[NH-]    165
[CH2]S(=O)C=NN  [CH2-]S(=O)C=NN  208
CS(=O)C=N[NH]   CS(=O)C=N[NH-]   221